# Calculated conformers of C#CC/C=C\C=C/C#CC (isolated molecules, atoms numbered as in the SMILES, hydrogens last, ±0.004 eV)

| conformer | shape | ΔE (eV) |
| --- | --- | --- |
| 1 | C2-C3-C4-C5 125°; C4-C5-C6-C7 179° | 0.000 |
| 2 | C2-C3-C4-C5 122°; C4-C5-C6-C7 178° | 0.000 |
| 3 | C2-C3-C4-C5 129°; C4-C5-C6-C7 -53° | 0.099 |
| 4 | C2-C3-C4-C5 -136°; C4-C5-C6-C7 -50° | 0.102 |
| 5 | C2-C3-C4-C5 -137°; C4-C5-C6-C7 -50° | 0.102 |